Heats of reaction (calculated, gas phase, 298.15 K, ±0.03 eV)

| reaction | reaction enthalpy (eV) | ΔG (eV) | log10 K |
| --- | --- | --- | --- |
| N#CC1(O)CCCNC1 → N#CC1=CNCCC1 + water (O) | 0.036 | -0.499 | 8.4 |
| N#CC1(O)CCCNC1 + methane (C) → hydrogen cyanide (C#N) + CC1(O)CCCNC1 | 0.183 | 0.173 | -2.9 |
| N#CC1(O)CCCNC1 + water (O) → NC(=O)C1(O)CCCNC1 | -1.037 | -0.516 | 8.7 |
| N#CC1(O)CCCNC1 → N#CC1=CCCNC1 + water (O) | 0.401 | -0.129 | 2.2 |
| Cc1cocc1[N+](=O)[O-] + chlorine (ClCl) → O=[N+]([O-])c1cocc1CCl + hydrogen chloride (Cl) | -1.126 | -1.097 | 18.6 |
| Cc1cocc1[N+](=O)[O-] + chlorine (ClCl) → Cc1c([N+](=O)[O-])coc1Cl + hydrogen chloride (Cl) | -1.135 | -1.118 | 18.9 |
| Cc1cocc1[N+](=O)[O-] + chlorine (ClCl) → Cc1coc(Cl)c1[N+](=O)[O-] + hydrogen chloride (Cl) | -1.034 | -1.006 | 17.0 |
| Cc1cocc1[N+](=O)[O-] + 3 hydrogen ([H][H]) → Cc1cocc1N + 2 water (O) | -4.676 | -4.550 | 76.9 |
| NCc1cnccc1S + methane (C) → methylamine (CN) + Cc1cnccc1S | 0.258 | 0.127 | -2.2 |
| NCc1cnccc1S + nitric acid (O[N+](=O)[O-]) → NCc1cnc([N+](=O)[O-])cc1S + water (O) | -1.240 | -1.183 | 20.0 |
| NCc1cnccc1S + nitric acid (O[N+](=O)[O-]) → NCc1cncc([N+](=O)[O-])c1S + water (O) | -1.111 | -1.040 | 17.6 |
| NCc1cnccc1S + chlorine (ClCl) → NCc1cncc(Cl)c1S + hydrogen chloride (Cl) | -1.219 | -1.193 | 20.2 |